## Reaction enthalpies from bond strengths (calculated, gas phase, 298.15 K, bond dissociation enthalpies in kJ/mol, from a machine-learned potential, ±2 kJ/mol)

C=CCC=Cc1cccc([N+](=O)[O-])c1 + S -> C=CCS + C=Cc1cccc([N+](=O)[O-])c1
Broken: C-C in C=CCC=Cc1cccc([N+](=O)[O-])c1 362.3, S-H in S 380.5
Formed: C-S in C=CCS 252.7, C-H in C=Cc1cccc([N+](=O)[O-])c1 464.7
ΔH = 742.8 - 717.4 = 25.4 kJ/mol

C=Cc1cscc1C=C + ClCl -> C=Cc1cscc1Cl + C=CCl
Broken: C-C in C=Cc1cscc1C=C 487.8, Cl-Cl in ClCl 242.0
Formed: C-Cl in C=Cc1cscc1Cl 405.1, C-Cl in C=CCl 396.0
ΔH = 729.8 - 801.1 = -71.3 kJ/mol